Isomers (calculated, gas phase, 298.15 K)

**C4H10NP (±1.2 kJ/mol)**

isomer: relative enthalpy (kJ/mol)
C=CC[P@@H]CN: 40
CN(C)/C=C/P: 62
N[P@@H]CC1CC1: 12
C=NCP(C)C: 7
C=C(C)[P@@H]CN: 30
C/N=C/P(C)C: 0

**C6H7F3OS (±2 kJ/mol)**

CS/C=C/C(=O)CC(F)(F)F: 0
C=C(C)C(=S)COC(F)(F)F: 52
O=C(/C=C/CS)CC(F)(F)F: 3
C=C(C)CC(=S)OC(F)(F)F: 37

**C15H29NOSi (±1.2 kJ/mol)**

CN(C)[C@@H]1[C@@H](C=O)[C@@]2([Si](C)(C)C)CCCC[C@@]12C: 0
CN(C)[C@@H]1[C@H](C=O)[C@@]2([Si](C)(C)C)CCCC[C@]12C: 102
CN(C)[C@@H]1[C@@H](C=O)[C@]2([Si](C)(C)C)CCCC[C@@]12C: 74
CN(C)[C@@H]1[C@@H](C=O)[C@@]2([Si](C)(C)C)CCCC[C@]12C: 87

**C17H31N3O2 (±1.3 kJ/mol)**

CC(=O)[C@@H]1CC[C@@H](C[C@]2(N(C)C)CC[C@@H](/C=N\O)CC2)NC1: 3
CC(=O)[C@@H]1CC[C@@H](C[C@]2(N(C)C)CC[C@@H](/C=N/O)CC2)NC1: 0
CC(=O)[C@@H]1CC[C@H](C[C@]2(N(C)C)CC[C@@H](/C=N\O)CC2)NC1: 7

**C7H9BrN2O2S (±2 kJ/mol)**

C[C@@H](Br)c1cc(S(C)(=O)=O)cnn1: 128
NCNS(=O)(=O)c1cccc(Br)c1: 28
Nc1cccc(S(=O)(=O)NCBr)c1: 0

**C5H6O2S (±1.5 kJ/mol)**

C#CCOC(=S)CO: 113
C#CCC(=S)OCO: 85
C#CCSC(=O)CO: 58
O=CC(C=O)/C=C\S: 0
C#CCOC(=O)CS: 45
C#C/C=C/S(C)(=O)=O: 130
C#CCC(=O)SCO: 52
C#CCC(=O)OCS: 32